Computed vibrations (isolated molecules, harmonic)

**CN1C[C@@H](Cl)[C@@]2(C#N)CCOC[C@]2(C(=O)O)C1, C11H15ClN2O3**

Vibrational wavenumbers, cm⁻¹: 52, 91, 107, 126, 139, 150, 158, 183, 228, 238, 262, 288, 323, 346, 356, 362, 392, 406, 415, 450, 470, 491, 535, 576, 596, 622, 638, 695, 700, 763, 793, 816, 852, 885, 920, 957, 981, 1001, 1018, 1053, 1079, 1098, 1098, 1125, 1144, 1155, 1159, 1167, 1188, 1200, 1227, 1253, 1264, 1277, 1308, 1319, 1328, 1334, 1349, 1368, 1382, 1388, 1396, 1416, 1427, 1463, 1481, 1492, 1500, 1507, 1512, 1515, 1520, 1823, 2277, 2932, 2945, 2955, 3010, 3012, 3062, 3083, 3092, 3103, 3117, 3124, 3125, 3131, 3166, 3772
Zero-point energy: 685 kJ/mol
Entropy at 298.15 K (vibrations below 60 cm^-1 counted as 60): 510.0 J/(mol K)
Rotational constants (GHz): 0.553, 0.441, 0.421

**CC(=O)n1nnc(N(C)C)n1, C5H9N5O**

Vibrational wavenumbers, cm⁻¹: 60, 72, 114, 123, 138, 161, 180, 205, 271, 324, 371, 409, 501, 555, 575, 610, 666, 701, 775, 959, 980, 1003, 1064, 1085, 1091, 1133, 1170, 1180, 1231, 1240, 1288, 1299, 1387, 1418, 1449, 1453, 1471, 1474, 1482, 1496, 1505, 1511, 1521, 1644, 1830, 3005, 3007, 3072, 3107, 3108, 3150, 3159, 3167, 3184
Zero-point energy: 414 kJ/mol
Entropy at 298.15 K (vibrations below 60 cm^-1 counted as 60): 437.4 J/(mol K)
Rotational constants (GHz): 2.910, 0.665, 0.549

**CN(CNC(=O)n1ccnn1)c1cccc(S[C@@H]2CCNC2)c1, C15H20N6OS**

Vibrational wavenumbers, cm⁻¹: 17, 22, 34, 46, 50, 64, 68, 76, 97, 115, 133, 176, 194, 202, 222, 236, 256, 273, 284, 328, 360, 376, 414, 434, 457, 470, 504, 507, 549, 589, 599, 628, 640, 687, 694, 707, 708, 768, 788, 792, 801, 812, 817, 834, 863, 883, 895, 896, 933, 937, 960, 964, 976, 988, 1003, 1017, 1024, 1036, 1046, 1071, 1078, 1093, 1105, 1126, 1128, 1137, 1152, 1173, 1191, 1196, 1225, 1230, 1233, 1254, 1271, 1291, 1294, 1298, 1314, 1321, 1332, 1341, 1343, 1352, 1372, 1381, 1411, 1466, 1472, 1475, 1491, 1494, 1497, 1502, 1504, 1520, 1520, 1526, 1532, 1570, 1614, 1640, 1816, 3009, 3026, 3045, 3052, 3057, 3092, 3093, 3100, 3113, 3121, 3149, 3158, 3187, 3191, 3210, 3226, 3285, 3307, 3512, 3590
Zero-point energy: 928 kJ/mol
Entropy at 298.15 K (vibrations below 60 cm^-1 counted as 60): 642.9 J/(mol K)
Rotational constants (GHz): 0.270, 0.231, 0.143

**N#Cc1cc(Br)n[nH]1, C4H2BrN3**

Vibrational wavenumbers, cm⁻¹: 110, 125, 257, 272, 336, 469, 534, 544, 609, 668, 683, 825, 968, 1036, 1119, 1197, 1282, 1378, 1419, 1471, 1578, 2290, 3293, 3667
Zero-point energy: 156 kJ/mol
Entropy at 298.15 K (vibrations below 60 cm^-1 counted as 60): 355.8 J/(mol K)
Rotational constants (GHz): 6.553, 0.605, 0.554

**COC(CC(F)(F)F)(OC)[Si](C)(C)C, C8H17F3O2Si**

Vibrational wavenumbers, cm⁻¹: 10, 60, 79, 98, 116, 120, 134, 139, 149, 161, 172, 182, 195, 207, 214, 223, 234, 268, 281, 317, 348, 360, 391, 411, 525, 547, 625, 633, 674, 694, 696, 701, 704, 775, 778, 860, 866, 870, 874, 882, 944, 1025, 1081, 1101, 1160, 1172, 1178, 1184, 1185, 1220, 1250, 1287, 1291, 1298, 1307, 1340, 1402, 1456, 1461, 1463, 1464, 1469, 1470, 1473, 1478, 1483, 1505, 1510, 1518, 1525, 3027, 3028, 3032, 3033, 3036, 3074, 3096, 3100, 3106, 3110, 3113, 3133, 3135, 3138, 3141, 3145, 3147
Zero-point energy: 651 kJ/mol
Entropy at 298.15 K (vibrations below 60 cm^-1 counted as 60): 572.6 J/(mol K)
Rotational constants (GHz): 0.737, 0.513, 0.429

**O=C[C@@H]1CN=NN1, C3H5N3O**

Vibrational wavenumbers, cm⁻¹: 97, 145, 256, 346, 524, 628, 723, 752, 834, 889, 935, 966, 1015, 1045, 1069, 1110, 1207, 1254, 1311, 1343, 1399, 1428, 1491, 1579, 1784, 2935, 3071, 3083, 3128, 3554
Zero-point energy: 239 kJ/mol
Entropy at 298.15 K (vibrations below 60 cm^-1 counted as 60): 327.4 J/(mol K)
Rotational constants (GHz): 5.383, 2.441, 2.105